Calculated deprotonation enthalpy by substituent (isolated molecules, 298.15 K, machine-learned potential, ±0.5 kcal/mol):

substituent: molecule, product, deprotonation enthalpy (kcal/mol)
carboxy: CCCNC(=O)OCC(=O)O, CCC[N-]C(=O)OCC(=O)O, 340.9
nitro: CCCNC(=O)OC[N+](=O)[O-], CCC[N-]C(=O)OC[N+](=O)[O-], 347.5
cyano: CCCNC(=O)OCC#N, CCC[N-]C(=O)OCC#N, 348.6
formyl: CCCNC(=O)OCC=O, CCC[N-]C(=O)OCC=O, 351.1
acetamido: CCCNC(=O)OCNC(C)=O, CCC[N-]C(=O)OCNC(C)=O, 351.7
fluoro: CCCNC(=O)OCF, CCC[N-]C(=O)OCF, 353.5
methylthio: CCCNC(=O)OCSC, CCC[N-]C(=O)OCSC, 354.9
isopropyl: CCCNC(=O)OCC(C)C, CCC[N-]C(=O)OCC(C)C, 359.4